Acidities of O=C1C=C(CO)C(=O)O1 (computed, isolated molecules, 298.15 K, ±0.02 eV)

| ion formed | atom | deprotonation enthalpy (eV) |
| --- | --- | --- |
| O=C1C=C(C[O-])C(=O)O1 | O | 15.275 |